## Proton affinities (calculated, gas phase, 298.15 K, machine-learned potential, ±2 kJ/mol)

### C=CC(SC=Cc1ccncc1)c1ccco1

ion formed                     atom  proton affinity (kJ/mol)
C=CC(SC=Cc1cc[nH+]cc1)c1ccco1  N     980
C=CC([SH+]C=Cc1ccncc1)c1ccco1  S     852

### O=C(OCS)c1cccc(C2CC2)c1

ion formed                    atom  proton affinity (kJ/mol)
[OH+]=C(OCS)c1cccc(C2CC2)c1   O     850
O=C(OC[SH2+])c1cccc(C2CC2)c1  S     787
O=C([OH+]CS)c1cccc(C2CC2)c1   O     772

### NCc1ccccc1N=CN1CCCCCCC1CO

ion formed                      atom  proton affinity (kJ/mol)
NCc1ccccc1[NH+]=CN1CCCCCCC1CO   N     1036
[NH3+]Cc1ccccc1N=CN1CCCCCCC1CO  N     1026

### N#Cc1cnncc1Oc1cnoc1C(=O)Nc1ncno1

ion formed                            atom  proton affinity (kJ/mol)
N#Cc1c[nH+]ncc1Oc1cnoc1C(=O)Nc1ncno1  N     898
N#Cc1cn[nH+]cc1Oc1cnoc1C(=O)Nc1ncno1  N     887
N#Cc1cnncc1Oc1cnoc1C(=O)Nc1[nH+]cno1  N     883
N#Cc1cnncc1Oc1cnoc1C(=[OH+])Nc1ncno1  O     847
N#Cc1cnncc1Oc1cnoc1C(=O)Nc1nc[nH+]o1  N     831
N#Cc1cnncc1Oc1c[nH+]oc1C(=O)Nc1ncno1  N     802
[NH+]#Cc1cnncc1Oc1cnoc1C(=O)Nc1ncno1  N     783

### NNC1CNC(N)N1

ion formed         atom  proton affinity (kJ/mol)
NNC1CNC([NH3+])N1  N     977
NNC1C[NH2+]C(N)N1  N     975
N[NH2+]C1CNC(N)N1  N     966
NNC1CNC(N)[NH2+]1  N     962
NC1NCC(N[NH3+])N1  N     960

### C1COC2SCNCC2C1

ion formed           atom  proton affinity (kJ/mol)
C1COC2SC[NH2+]CC2C1  N     926
C1COC2[SH+]CNCC2C1   S     871
C1C[OH+]C2SCNCC2C1   O     829

### CC(CN)CCC(F)(F)F

ion formed             atom  proton affinity (kJ/mol)
CC(C[NH3+])CCC(F)(F)F  N     918

### c1cnc2c(n1)OCO2

ion formed           atom  proton affinity (kJ/mol)
c1c[nH+]c2c(n1)OCO2  N     873
c1cnc2c(n1)OC[OH+]2  O     699